## Conformers (calculated, isolated molecules, atoms numbered as in the SMILES, hydrogens last, ±0.4 kJ/mol)

### NC(=O)N(C=O)C(=O)c1conc1C[C@@H]1CN1

conformer  shape                                                                                                                                                     ΔE (kJ/mol)
1          H18-N1-C2-O3 -12°; N1-C2-N4-C5 -12°; C2-N4-C5-O6 3°; C2-N4-C7-O8 139°; N4-C7-C9-C10 150°; hydrogen bond N1-H···O6 1.86 Å                                  0.0
2          H18-N1-C2-O3 167°; N1-C2-N4-C5 20°; C2-N4-C5-O6 -9°; C2-N4-C7-O8 -133°; N4-C7-C9-C10 6°; hydrogen bond N1-H···O6 1.88 Å; hydrogen bond N17-H···O8 2.16 Å  14.0
3          H18-N1-C2-O3 -167°; N1-C2-N4-C5 -18°; C2-N4-C5-O6 9°; C2-N4-C7-O8 134°; N4-C7-C9-C10 -7°; hydrogen bond N1-H···O6 1.87 Å                                  15.4
4          H18-N1-C2-O3 -12°; N1-C2-N4-C5 -20°; C2-N4-C5-O6 9°; C2-N4-C7-O8 135°; N4-C7-C9-C10 -9°; hydrogen bond N1-H···O6 1.87 Å                                   17.3

### NC(=O)N(Cc1cnnn1COc1nnc[nH]1)c1nn[nH]n1

conformer  shape                                                                                                                                                             ΔE (kJ/mol)
1          H23-N1-C2-O3 -179°; N1-C2-N4-C5 180°; C2-N4-C5-C6 83°; N4-C5-C6-C7 75°; N9-N10-C11-O12 68°; hydrogen bond N1-H···N19 1.93 Å                                       0.0
2          H23-N1-C2-O3 -166°; N1-C2-N4-C5 174°; C2-N4-C5-C6 103°; N4-C5-C6-C7 138°; N9-N10-C11-O12 -107°; hydrogen bond N1-H···N22 1.94 Å; hydrogen bond N17-H···N9 2.06 Å  2.3
3          H23-N1-C2-O3 -176°; N1-C2-N4-C5 179°; C2-N4-C5-C6 84°; N4-C5-C6-C7 75°; N9-N10-C11-O12 69°; hydrogen bond N1-H···N22 1.96 Å                                       4.7
4          H23-N1-C2-O3 165°; N1-C2-N4-C5 -174°; C2-N4-C5-C6 71°; N4-C5-C6-C7 -128°; N9-N10-C11-O12 90°; hydrogen bond N1-H···N22 1.95 Å                                     5.9
5          H23-N1-C2-O3 0°; N1-C2-N4-C5 177°; C2-N4-C5-C6 -104°; N4-C5-C6-C7 -49°; N9-N10-C11-O12 114°; hydrogen bond N1-H···N19 1.91 Å; hydrogen bond N17-H···O3 2.01 Å     10.6

### NC(=O)N(Cc1nnon1)c1ccn[nH]1

conformer  shape                                                                                                                                                          ΔE (kJ/mol)
1          H16-N1-C2-O3 -140°; N1-C2-N4-C5 12°; C2-N4-C5-C6 -94°; N4-C5-C6-N7 67°; C2-N4-C11-C12 169°; hydrogen bond N1-H···N7 2.25 Å; hydrogen bond N15-H···O3 2.02 Å    0.0
2          H16-N1-C2-O3 -169°; N1-C2-N4-C5 -179°; C2-N4-C5-C6 73°; N4-C5-C6-N7 39°; C2-N4-C11-C12 82°; hydrogen bond N15-H···N7 2.23 Å                                    0.1
3          H16-N1-C2-O3 143°; N1-C2-N4-C5 -10°; C2-N4-C5-C6 91°; N4-C5-C6-N7 100°; C2-N4-C11-C12 -168°; hydrogen bond N1-H···N10 2.25 Å; hydrogen bond N15-H···O3 2.02 Å  3.5
4          H16-N1-C2-O3 158°; N1-C2-N4-C5 173°; C2-N4-C5-C6 -103°; N4-C5-C6-N7 45°; C2-N4-C11-C12 87°                                                                     8.6

### NC(=O)N(Cc1nnsn1)[C@H]1CC[C@@H](C(=O)O)CC1

conformer  shape                                                                                                                                                                  ΔE (kJ/mol)
1          H20-N1-C2-O3 -143°; N1-C2-N4-C5 18°; C2-N4-C5-C6 -96°; N4-C5-C6-N7 -112°; C2-N4-C11-C12 146°; N4 on C11 equatorial; C15 on C14 axial; hydrogen bond N1-H···N10 2.21 Å  0.0
2          H20-N1-C2-O3 -9°; N1-C2-N4-C5 17°; C2-N4-C5-C6 -100°; N4-C5-C6-N7 75°; C2-N4-C11-C12 -72°; N4 on C11 equatorial; C15 on C14 axial; hydrogen bond N1-H···N7 2.27 Å      5.0
3          H20-N1-C2-O3 -13°; N1-C2-N4-C5 -174°; C2-N4-C5-C6 114°; N4-C5-C6-N7 -62°; C2-N4-C11-C12 144°; N4 on C11 equatorial; C15 on C14 axial                                   5.8
4          H20-N1-C2-O3 14°; N1-C2-N4-C5 175°; C2-N4-C5-C6 -114°; N4-C5-C6-N7 54°; C2-N4-C11-C12 88°; N4 on C11 equatorial; C15 on C14 axial                                      8.7